**Reaction energies, computed (isolated molecules, 298.15 K, ±0.8 kcal/mol)**

{"reaction": "CS(=O)(=O)CCC(F)Br + C → CCC(F)Br + CS(C)(=O)=O", "type": "exchange of groups with methane", "heat_of_reaction_kcal_per_mol": 2.3, "delta_g_kcal_per_mol": -0.1}
{"reaction": "CS(=O)(=O)CCC(F)Br + ClCl → O=S(=O)(CCl)CCC(F)Br + Cl", "type": "chlorination of a saturated carbon", "heat_of_reaction_kcal_per_mol": -22.5, "delta_g_kcal_per_mol": -22.2}
{"reaction": "CS(=O)(=O)CCC(F)Br + ClCl → CS(=O)(=O)CCC(F)(Cl)Br + Cl", "type": "chlorination of a saturated carbon", "heat_of_reaction_kcal_per_mol": -26.5, "delta_g_kcal_per_mol": -25.9}
{"reaction": "CS(=O)(=O)CCC(F)Br + N → CS(=O)(=O)CCC(N)F + Br", "type": "exchange of bromine for amino", "heat_of_reaction_kcal_per_mol": -5.5, "delta_g_kcal_per_mol": -5.5}
{"reaction": "CS(=O)(=O)CCC(F)Br → CS(=O)(=O)CC=CF + Br", "type": "loss of hydrogen bromide", "heat_of_reaction_kcal_per_mol": 16.2, "delta_g_kcal_per_mol": 4.9}
{"reaction": "CS(=O)(=O)CCC(F)Br + Cl → CS(=O)(=O)CCC(F)Cl + Br", "type": "exchange of bromine for chlorine", "heat_of_reaction_kcal_per_mol": 0.7, "delta_g_kcal_per_mol": 0.2}
{"reaction": "CS(=O)(=O)CCC(F)Br + C → CC(F)Br + CCS(C)(=O)=O", "type": "exchange of groups with methane", "heat_of_reaction_kcal_per_mol": 1.6, "delta_g_kcal_per_mol": -1.2}
{"reaction": "CSCCC(Br)c1ccc([N+](=O)[O-])cc1 → CSCC=Cc1ccc([N+](=O)[O-])cc1 + Br", "type": "loss of hydrogen bromide", "heat_of_reaction_kcal_per_mol": 13.5, "delta_g_kcal_per_mol": 2.1}
{"reaction": "CSCCC(Br)c1ccc([N+](=O)[O-])cc1 + Cl → CSCCC(Cl)c1ccc([N+](=O)[O-])cc1 + Br", "type": "exchange of bromine for chlorine", "heat_of_reaction_kcal_per_mol": 2.6, "delta_g_kcal_per_mol": 2.3}
{"reaction": "CSCCC(Br)c1ccc([N+](=O)[O-])cc1 + ClCl → CSC(Cl)CC(Br)c1ccc([N+](=O)[O-])cc1 + Cl", "type": "chlorination of a saturated carbon", "heat_of_reaction_kcal_per_mol": -29.4, "delta_g_kcal_per_mol": -28.7}
{"reaction": "CSCCC(Br)c1ccc([N+](=O)[O-])cc1 + ClCl → CSCCC(Cl)(Br)c1ccc([N+](=O)[O-])cc1 + Cl", "type": "chlorination of a saturated carbon", "heat_of_reaction_kcal_per_mol": -23.8, "delta_g_kcal_per_mol": -23.0}
{"reaction": "CSCCC(Br)c1ccc([N+](=O)[O-])cc1 + 3 [H][H] → CSCCC(Br)c1ccc(N)cc1 + 2 O", "type": "reduction of the nitro group with hydrogen", "heat_of_reaction_kcal_per_mol": -109.7, "delta_g_kcal_per_mol": -106.7}
{"reaction": "CSCCC(Br)c1ccc([N+](=O)[O-])cc1 + C → CC(Br)c1ccc([N+](=O)[O-])cc1 + CCSC", "type": "exchange of groups with methane", "heat_of_reaction_kcal_per_mol": 4.2, "delta_g_kcal_per_mol": 1.2}
{"reaction": "CSCCC(Br)c1ccc([N+](=O)[O-])cc1 + ClCl → CSCCC(Br)c1ccc([N+](=O)[O-])c(Cl)c1 + Cl", "type": "chlorination of the aromatic ring", "heat_of_reaction_kcal_per_mol": -22.1, "delta_g_kcal_per_mol": -21.3}
{"reaction": "CSCCC(Br)c1ccc([N+](=O)[O-])cc1 + C → CSCCCBr + Cc1ccc([N+](=O)[O-])cc1", "type": "exchange of groups with methane", "heat_of_reaction_kcal_per_mol": 3.9, "delta_g_kcal_per_mol": 0.2}